# Electron affinities of radicals, calculated (isolated molecules, 298.15 K, machine-learned potential, ±1.8 kJ/mol)

| radical | anion | electron affinity (kJ/mol) |
| --- | --- | --- |
| C=CC[N]C=CS | C=CC[N-]C=CS | 157 |
| C=CCNC=C[S] | C=CCNC=C[S-] | 168 |